# Calculated geometry (isolated molecules, Å, at the energy minimum)

## CSC(=O)C(=O)F, C3H3FO2S

10
C3H3FO2S
C -0.9653 1.5181 -0.6135
S -0.2759 0.6959 0.8286
C 0.3986 -0.6845 -0.0064
O 0.3420 -0.8845 -1.1907
C 1.1086 -1.6966 0.9012
O 1.6252 -2.6938 0.5524
F 1.0767 -1.3125 2.1871
H -0.1723 1.7678 -1.3114
H -1.6890 0.8694 -1.0966
H -1.4485 2.4207 -0.2508

Rotational constants (GHz): 4.476, 1.571, 1.171

## CSC(=O)C(=O)N(C)C, C5H9NO2S

18
C5H9NO2S
C 2.8889 -0.7704 -2.1362
S 2.5302 0.2005 -0.6649
C 0.9023 -0.4028 -0.4034
O 0.3812 -1.2683 -1.0676
C 0.2741 0.2763 0.8223
O 1.0417 0.7055 1.6715
N -1.0692 0.3250 0.9201
C -1.6416 0.8738 2.1360
C -2.0235 0.0281 -0.1335
H 3.8781 -0.4700 -2.4707
H 2.1545 -0.5711 -2.9108
H 2.8824 -1.8290 -1.8947
H -2.0007 1.8901 1.9663
H -2.4810 0.2519 2.4443
H -0.8839 0.8889 2.9105
H -2.6170 -0.8479 0.1285
H -2.6932 0.8815 -0.2453
H -1.5235 -0.1621 -1.0722

Rotational constants (GHz): 2.946, 0.857, 0.693